# Bonds broken and formed (computed, isolated molecules, 298.15 K, bond dissociation enthalpies in kcal/mol, ±0.5 kcal/mol)

CC1C=CNC=C1 + Cl -> ClC1C=CNC=C1 + C
Broken: C-C in CC1C=CNC=C1 61.4, Cl-H in Cl 103.0
Formed: C-Cl in ClC1C=CNC=C1 61.4, C-H in C 104.7
ΔH = 164.4 - 166.1 = -1.7 kcal/mol

ClC1C=CNC=C1 + BrBr -> Br + ClC1(Br)C=CNC=C1
Broken: H-C in ClC1C=CNC=C1 77.3, Br-Br in BrBr 46.0
Formed: H-Br in Br 87.2, C-Br in ClC1(Br)C=CNC=C1 46.8
ΔH = 123.3 - 134.0 = -10.7 kcal/mol

FC(F)C1C=CNC=C1 + CCl -> CC(F)F + ClC1C=CNC=C1
Broken: C-C in FC(F)C1C=CNC=C1 68.5, C-Cl in CCl 83.6
Formed: C-C in CC(F)F 97.1, C-Cl in ClC1C=CNC=C1 61.4
ΔH = 152.1 - 158.5 = -6.4 kcal/mol